**Proton affinities (computed, isolated molecules, 298.15 K, from a machine-learned potential, ±0.5 kcal/mol)**

O=[N+]([O-])COCc1ccco1

ion formed: atom; proton affinity (kcal/mol)
- O=[N+]([O-])C[OH+]Cc1ccco1: O; 183.7

Cc1ccc(S(C)(=O)=O)cc1

- Cc1ccc(S(C)(=O)=[OH+])cc1: O; 199.9